Reaction thermochemistry, computed (isolated molecules, 298.15 K, ±3 kJ/mol)

reaction,heat of reaction (kJ/mol),ΔG (kJ/mol)
C#Cc1ccc(CN)[nH]1 + C (methane) = C#Cc1ccc(C)[nH]1 + CN (methylamine),22.9,13.2
C#Cc1ccc(Cc2ccccc2)[nH]1 + C (methane) = C#Cc1ccc(C)[nH]1 + Cc1ccccc1 (toluene),12.7,-1.6
C#Cc1ccc(F)[nH]1 + ClCl (chlorine) = C#Cc1cc(Cl)c(F)[nH]1 + Cl (hydrogen chloride),-103.1,-101.8
C#Cc1ccc(OC(C)=O)[nH]1 + ClCl (chlorine) = C#Cc1ccc(OC(=O)CCl)[nH]1 + Cl (hydrogen chloride),-92.5,-88.9